Vibrations (calculated, gas phase, harmonic)

Clc1ccc2cccc(Br)c2c1, C10H6BrCl:

Harmonic vibrations (cm^-1): 77, 123, 136, 194, 260, 288, 306, 375, 414, 453, 504, 521, 543, 640, 641, 669, 756, 786, 828, 841, 863, 898, 920, 976, 983, 989, 1074, 1111, 1160, 1162, 1214, 1231, 1272, 1344, 1388, 1403, 1464, 1472, 1534, 1605, 1632, 1666, 3185, 3186, 3202, 3215, 3216, 3222
Zero-point energy: 80.0 kcal/mol
Entropy at 298.15 K (vibrations below 60 cm^-1 counted as 60): 414.4 J/(mol K)
Rotational constants (GHz): 0.815, 0.446, 0.288

CC(=O)C[C@@H](Cl)OC(C)=O, C6H9ClO3:

Harmonic vibrations (cm^-1): 41, 48, 56, 90, 109, 122, 145, 208, 265, 308, 362, 451, 472, 485, 582, 601, 661, 781, 812, 864, 929, 964, 992, 1039, 1072, 1100, 1143, 1188, 1236, 1256, 1284, 1369, 1394, 1406, 1418, 1453, 1474, 1480, 1486, 1487, 1778, 1831, 3043, 3060, 3067, 3106, 3114, 3143, 3162, 3166, 3185
Zero-point energy: 91.9 kcal/mol
Entropy at 298.15 K (vibrations below 60 cm^-1 counted as 60): 456.3 J/(mol K)
Rotational constants (GHz): 1.344, 0.825, 0.585